Relaxed molecules, calculated positions (bohr). Atoms in the order of the SMILES, hydrogens last

FC(F)(F)O[C@@H]1CC[C@H](CCl)CC1

Angles: F1–C2–F3 108°, F1–C2–F4 108°, F1–C2–O5 109°, F3–C2–F4 106°, F3–C2–O5 113°, F4–C2–O5 113°, C2–O5–C6 116°, O5–C6–C7 109°, O5–C6–C13 107°, C7–C6–C13 112°, C6–C7–C8 112°, C7–C8–C9 112°, C8–C9–C10 109°, C8–C9–C12 110°, C10–C9–C12 112°, C9–C10–Cl11 112°, C9–C12–C13 111°, C6–C13–C12 112°

C9 [C@H]: H19, C10, C12 anticlockwise seen from C8

atom	x (bohr)	y (bohr)	z (bohr)
F1	-1.364	-6.646	-3.288
C2	-2.339	-4.351	-3.421
F3	-4.859	-4.555	-3.236
F4	-1.877	-3.431	-5.740
O5	-1.340	-2.941	-1.593
C6	-2.165	-0.313	-1.534
C7	-0.059	1.339	-2.568
C8	2.287	1.241	-0.898
C9	1.668	1.925	1.841
C10	4.067	1.777	3.399
Cl11	3.610	2.883	6.562
C12	-0.399	0.190	2.853
C13	-2.757	0.304	1.202
H14	-3.858	-0.144	-2.692
H15	0.390	0.766	-4.493
H16	-0.775	3.276	-2.653
H17	3.082	-0.666	-0.955
H18	3.723	2.519	-1.646
H19	0.988	3.880	1.896
H20	5.554	2.941	2.591
H21	4.733	-0.164	3.546
H22	0.317	-1.749	2.890
H23	-0.872	0.704	4.789
H24	-3.558	2.206	1.256
H25	-4.199	-0.993	1.893

C=CC[C@H]1C(=O)NC(=O)[C@H]1[SiH3]

Angles: C1–C2–C3 126°, C2–C3–C4 115°, C3–C4–C5 112°, C3–C4–C10 119°, C5–C4–C10 104°, C4–C5–O6 127°, C4–C5–N7 107°, O6–C5–N7 125°, C5–N7–C8 114°, N7–C8–O9 125°, N7–C8–C10 107°, O9–C8–C10 128°, C4–C10–C8 104°, C4–C10–Si11 117°, C8–C10–Si11 107°

atom	x (bohr)	y (bohr)	z (bohr)
C1	2.286	-4.673	0.990
C2	-0.202	-4.465	0.660
C3	-1.551	-2.371	-0.685
C4	0.123	-0.206	-1.549
C5	-1.245	1.510	-3.411
O6	-2.701	0.891	-5.050
N7	-0.464	3.953	-2.928
C8	1.073	4.198	-0.821
O9	2.040	6.145	-0.137
C10	1.180	1.639	0.447
Si11	-0.670	1.926	3.508
H12	3.081	-6.286	1.956
H13	3.606	-3.269	0.306
H14	-1.412	-5.945	1.398
H15	-3.069	-1.652	0.521
H16	-2.503	-3.137	-2.350
H17	1.699	-0.993	-2.634
H18	-0.981	5.439	-4.000
H19	3.134	1.250	0.971
H20	0.603	3.802	5.113
H21	-3.255	2.784	2.897
H22	-0.782	-0.539	4.795

O=[N+]([O-])Oc1cccc(CCl)c1

Angles: O1–N2–O3 131°, O1–N2–O4 117°, O3–N2–O4 112°, N2–O4–C5 113°, O4–C5–C6 119°, O4–C5–C12 119°, C6–C5–C12 122°, C5–C6–C7 119°, C6–C7–C8 120°, C7–C8–C9 121°, C8–C9–C10 121°, C8–C9–C12 119°, C10–C9–C12 120°, C9–C10–Cl11 111°, C5–C12–C9 119°

atom	x (bohr)	y (bohr)	z (bohr)
O1	-5.582	1.732	-0.281
N2	-5.397	1.607	-2.533
O3	-6.954	1.729	-4.157
O4	-2.883	1.242	-3.559
C5	-1.030	1.060	-1.696
C6	0.318	3.209	-1.048
C7	2.259	2.990	0.707
C8	2.807	0.657	1.782
C9	1.431	-1.488	1.116
C10	2.050	-3.999	2.250
Cl11	4.263	-5.694	0.314
C12	-0.507	-1.279	-0.648
H13	-0.155	4.997	-1.910
H14	3.338	4.639	1.238
H15	4.322	0.493	3.145
H16	0.391	-5.192	2.406
H17	2.929	-3.797	4.091
H18	-1.600	-2.910	-1.217

COCCC(OC)(OC)C1CC1

Angles: C1–O2–C3 111°, O2–C3–C4 110°, C3–C4–C5 115°, C4–C5–O6 105°, C4–C5–O8 111°, C4–C5–C10 113°, O6–C5–O8 111°, O6–C5–C10 112°, O8–C5–C10 106°, C5–O6–C7 115°, C5–O8–C9 116°, C5–C10–C11 122°, C5–C10–C12 120°, C11–C10–C12 60°, C10–C11–C12 60°, C10–C12–C11 60°

atom	x (bohr)	y (bohr)	z (bohr)
C1	-4.540	3.753	4.066
O2	-2.476	3.327	2.445
C3	-3.276	2.275	0.123
C4	-1.019	1.857	-1.589
C5	0.513	-0.529	-1.049
O6	-1.176	-2.540	-1.555
C7	-0.197	-4.990	-1.092
O8	2.656	-0.680	-2.632
C9	2.176	-0.581	-5.261
C10	1.493	-0.615	1.628
C11	3.930	-1.913	2.292
C12	3.751	0.922	2.365
H13	-3.808	4.590	5.791
H14	-5.908	5.049	3.209
H15	-5.512	1.985	4.525
H16	-4.601	3.581	-0.790
H17	-4.273	0.491	0.447
H18	0.233	3.488	-1.467
H19	-1.720	1.721	-3.521
H20	-1.589	-6.310	-1.825
H21	0.076	-5.328	0.921
H22	1.598	-5.271	-2.066
H23	0.584	-1.784	-5.777
H24	1.811	1.344	-5.897
H25	3.876	-1.271	-6.183
H26	-0.007	-0.709	3.008
H27	5.004	-2.729	0.766
H28	3.996	-2.924	4.062
H29	4.707	1.936	0.876
H30	3.698	1.855	4.178

O=C1OC[C@H]([C@H]2CO2)[C@@H]1[C@@H]1CO1

Angles: O1–C2–O3 123°, O1–C2–C9 128°, O3–C2–C9 109°, C2–O3–C4 110°, O3–C4–C5 106°, C4–C5–C6 113°, C4–C5–C9 101°, C6–C5–C9 112°, C5–C6–C7 123°, C5–C6–O8 116°, C7–C6–O8 60°, C6–C7–O8 59°, C6–O8–C7 62°, C2–C9–C5 103°, C2–C9–C10 112°, C5–C9–C10 117°, C9–C10–C11 121°, C9–C10–O12 115°, C11–C10–O12 60°, C10–C11–O12 59°, C10–O12–C11 61°

C5 [C@H]: H15, C6, C9 anticlockwise seen from C4

atom	x (bohr)	y (bohr)	z (bohr)
O1	-0.644	-5.095	-0.339
C2	0.569	-3.250	0.144
O3	2.002	-3.039	2.248
C4	3.219	-0.606	2.321
C5	1.702	1.095	0.556
C6	-0.447	2.440	1.865
C7	-1.693	1.456	4.130
O8	0.091	3.489	4.285
C9	0.763	-0.829	-1.395
C10	-1.672	-0.220	-2.707
C11	-1.989	-0.641	-5.410
O12	-1.545	1.851	-4.437
H13	5.159	-0.830	1.671
H14	3.217	0.050	4.266
H15	2.914	2.515	-0.309
H16	-1.533	3.685	0.651
H17	-3.630	1.984	4.512
H18	-1.061	-0.310	4.949
H19	2.230	-1.131	-2.817
H20	-3.352	-0.234	-1.534
H21	-3.860	-0.946	-6.168
H22	-0.436	-1.436	-6.480

OCC/C=C\C=C\c1ccco1

Angles: O1–C2–C3 112°, C2–C3–C4 111°, C3–C4–C5 126°, C4–C5–C6 126°, C5–C6–C7 122°, C6–C7–C8 125°, C7–C8–C9 132°, C7–C8–O12 118°, C9–C8–O12 110°, C8–C9–C10 107°, C9–C10–C11 106°, C10–C11–O12 111°, C8–O12–C11 107°

C4=C5 Z: C3 and C6 on the same side
C6=C7 E: C5 and C8 on opposite sides

atom	x (bohr)	y (bohr)	z (bohr)
O1	-4.096	-1.678	-3.975
C2	-3.945	0.421	-5.624
C3	-1.931	2.310	-4.788
C4	0.649	1.154	-4.907
C5	1.961	0.198	-2.949
C6	1.165	0.179	-0.330
C7	2.635	-0.752	1.528
C8	1.954	-0.811	4.158
C9	3.219	-1.645	6.246
C10	1.594	-1.204	8.356
C11	-0.530	-0.144	7.396
O12	-0.352	0.114	4.848
H13	-2.422	-2.362	-3.806
H14	-3.565	-0.195	-7.563
H15	-5.801	1.305	-5.592
H16	-2.380	2.956	-2.888
H17	-2.012	3.949	-6.042
H18	1.487	1.010	-6.771
H19	3.800	-0.623	-3.334
H20	-0.678	0.920	0.150
H21	4.482	-1.518	1.087
H22	5.077	-2.468	6.259
H23	1.952	-1.623	10.311
H24	-2.263	0.503	8.232